Geometry and vibrations, computed (isolated molecules, Å, at the energy minimum)

Cc1cc(C(=O)N[C@@H]2CCNCC[C@H](N)C2)ccc1[C@@H](C)CF, C18H28FN3O:

Vibrational wavenumbers, cm⁻¹: 18, 22, 34, 47, 60, 79, 83, 103, 125, 148, 166, 178, 181, 195, 204, 226, 232, 239, 249, 264, 266, 300, 321, 350, 362, 364, 389, 406, 429, 447, 450, 469, 497, 514, 538, 543, 563, 579, 603, 641, 733, 739, 761, 781, 810, 829, 842, 853, 864, 886, 900, 905, 916, 940, 958, 963, 975, 988, 999, 1020, 1029, 1050, 1059, 1065, 1076, 1083, 1091, 1094, 1119, 1134, 1152, 1162, 1172, 1172, 1180, 1203, 1204, 1220, 1256, 1263, 1267, 1281, 1285, 1301, 1314, 1316, 1318, 1331, 1334, 1357, 1368, 1370, 1376, 1394, 1399, 1411, 1412, 1416, 1425, 1428, 1435, 1436, 1483, 1486, 1496, 1497, 1502, 1505, 1508, 1509, 1510, 1517, 1522, 1526, 1555, 1620, 1658, 1659, 1717, 2950, 2953, 2983, 3031, 3038, 3041, 3046, 3046, 3060, 3063, 3064, 3071, 3076, 3081, 3094, 3104, 3106, 3110, 3116, 3128, 3129, 3162, 3180, 3210, 3476, 3558, 3563, 3647
Zero-point energy: 281.1 kcal/mol
Entropy at 298.15 K (vibrations below 60 cm^-1 counted as 60): 670.4 J/(mol K)
Rotational constants (GHz): 0.656, 0.087, 0.083

51
C18H28FN3O
C -0.2213 -3.0632 -1.4907
C -1.1465 2.3190 1.7965
H -1.0290 -1.1076 -1.2329
H -1.7727 -4.2548 -2.3886
H 2.2742 -6.7793 -2.4027
C -0.1056 4.7110 -0.1674
H -1.5805 3.2989 3.6646
N -0.1188 5.4784 -1.4190
H 2.2416 -4.3772 0.4385
C -0.2259 3.2051 -0.4405
H 0.5722 5.1112 -2.0621
C -1.1668 -3.3796 -2.6184
H -1.2045 3.0223 -0.9034
H 0.5179 -6.4064 0.2509
H -2.1030 4.6469 0.6650
C -0.2843 -1.8108 -0.8800
C 0.4872 -0.1469 0.8802
H 2.0641 -2.1593 1.5161
C 0.8128 -5.3817 -1.6296
O 0.8648 -0.0084 2.0359
N 0.0209 4.3198 2.6975
H -1.4816 6.2535 0.3720
H 0.3051 -5.3798 -2.5939
H -1.8350 -2.5399 -2.7972
H -1.6740 5.6050 2.8188
H -0.1576 6.3195 2.2706
H 0.1872 -7.4037 -1.1884
C 0.5406 -1.4734 0.1904
F -1.2458 -6.1037 -0.6600
C 1.4431 -2.4164 0.6702
H -0.0205 2.4672 3.5904
C -0.0483 2.2351 0.7264
H 0.8583 4.8954 0.3095
C 1.5274 -3.6581 0.0600
N -0.0016 0.8904 0.1584
C -0.7052 3.1026 3.0284
C 0.1059 -6.4045 -0.7592
H -1.3891 1.3098 2.1261
C 2.2541 -5.8377 -1.8545
C -0.7808 5.4268 2.2023
H -0.1498 0.7703 -0.8272
H 0.5414 4.6232 3.5069
H 2.7808 -5.9917 -0.9129
H -0.6310 -3.5809 -3.5470
H 0.9119 2.4219 1.2097
H 0.5319 2.9558 -1.1906
H -1.0172 5.3718 -1.8768
H -2.0569 2.7339 1.3633
H 2.8057 -5.0951 -2.4273
C 0.7117 -3.9996 -1.0205
C -1.2077 5.2647 0.7422

NCc1cc(-c2ccc([N+](=O)[O-])cc2)on1, C10H9N3O3:

Vibrational wavenumbers, cm⁻¹: 23, 50, 54, 60, 88, 129, 178, 232, 250, 274, 294, 364, 414, 425, 474, 494, 504, 535, 636, 646, 676, 704, 712, 743, 771, 822, 850, 862, 865, 880, 949, 966, 988, 992, 1000, 1014, 1034, 1065, 1089, 1124, 1134, 1184, 1199, 1208, 1298, 1310, 1334, 1345, 1384, 1410, 1440, 1480, 1509, 1511, 1549, 1584, 1631, 1654, 1664, 1665, 3030, 3082, 3202, 3216, 3237, 3238, 3285, 3507, 3596
Zero-point energy: 117.4 kcal/mol
Entropy at 298.15 K (vibrations below 60 cm^-1 counted as 60): 494.1 J/(mol K)
Rotational constants (GHz): 2.014, 0.201, 0.185

25
C10H9N3O3
C -0.6710 -1.3533 0.7599
C 0.5603 -2.5635 2.4011
C 0.2780 0.6811 -0.2742
C 0.3820 -0.4402 0.6521
H 2.3415 0.0939 1.3487
H -1.5546 -1.2317 0.1501
H -0.9242 1.9272 -4.2645
C -0.5884 -2.4221 1.6368
H -1.3873 -3.1397 1.7335
H -1.7334 0.7902 -1.1590
N 0.6547 -3.6934 3.3333
O 1.3796 1.4394 -0.4423
C 1.6219 -1.6772 2.3149
H -2.0892 3.0587 -4.2542
N -1.5570 2.4368 -3.6616
O -0.2871 -4.4715 3.3758
C -0.8001 3.2075 -2.6774
H 2.4956 -1.8285 2.9284
C -0.1532 2.2785 -1.7043
H -1.5056 3.8402 -2.1377
H -0.0259 3.8563 -3.0940
O 1.6686 -3.7859 4.0088
C 1.5280 -0.6108 1.4333
N 1.0981 2.4484 -1.3591
C -0.7312 1.1597 -1.0486

O=C(O)c1cc(Cc2ccccc2)n[nH]1, C11H10N2O2:

Vibrational wavenumbers, cm⁻¹: 14, 17, 44, 91, 138, 142, 212, 281, 326, 339, 409, 410, 473, 525, 555, 567, 600, 627, 662, 682, 706, 716, 737, 786, 801, 827, 853, 860, 917, 942, 988, 999, 1006, 1019, 1029, 1050, 1099, 1129, 1168, 1175, 1177, 1200, 1220, 1227, 1295, 1312, 1343, 1368, 1381, 1445, 1477, 1485, 1494, 1511, 1533, 1605, 1634, 1654, 1796, 3053, 3102, 3170, 3173, 3186, 3195, 3208, 3276, 3664, 3776
Zero-point energy: 122.8 kcal/mol
Entropy at 298.15 K (vibrations below 60 cm^-1 counted as 60): 467.9 J/(mol K)
Rotational constants (GHz): 1.345, 0.285, 0.271

25
C11H10N2O2
N 0.8152 -2.2839 -1.8035
C -2.0414 3.0723 0.9515
C 1.8639 -1.5939 -1.3025
C -1.8506 0.9238 -0.1246
H 0.8102 -2.8226 -2.6516
C -1.2913 0.3772 1.0317
H -1.3343 3.1612 2.9750
O 4.0807 -0.8731 -1.4010
C 3.1330 -1.5882 -2.0269
C -2.2250 2.2599 -0.1646
N -0.2725 -2.1993 -1.0342
H -0.6770 0.7829 3.0441
C 0.0897 -1.4279 -0.0044
C 1.4310 -1.0162 -0.1277
H -0.4743 -1.3170 2.0426
C -1.1103 1.1962 2.1422
H 4.8691 -0.9277 -1.9555
O 3.3106 -2.1643 -3.0727
H 2.0005 -0.3847 0.5297
C -0.8942 -1.0798 1.0648
H -2.3309 4.1129 0.9194
C -1.4826 2.5376 2.1047
H -1.7729 -1.7098 0.9246
H -1.9874 0.2948 -0.9951
H -2.6592 2.6695 -1.0660

C=CCC/C(=N/Cc1ccc([N+](=O)[O-])cc1)OC, C13H16N2O3:

Vibrational wavenumbers, cm⁻¹: 13, 19, 37, 55, 58, 67, 81, 110, 120, 138, 170, 204, 224, 234, 273, 277, 321, 362, 418, 425, 448, 470, 524, 541, 586, 595, 642, 650, 690, 694, 750, 797, 821, 848, 860, 865, 876, 939, 950, 976, 994, 998, 1010, 1024, 1035, 1070, 1096, 1120, 1129, 1134, 1136, 1176, 1178, 1192, 1222, 1232, 1247, 1259, 1306, 1317, 1321, 1332, 1344, 1379, 1388, 1411, 1446, 1461, 1465, 1472, 1487, 1493, 1514, 1514, 1534, 1581, 1651, 1654, 1696, 1742, 3008, 3029, 3042, 3047, 3056, 3068, 3108, 3123, 3136, 3146, 3162, 3177, 3218, 3234, 3234, 3237
Zero-point energy: 172.9 kcal/mol
Entropy at 298.15 K (vibrations below 60 cm^-1 counted as 60): 586.1 J/(mol K)
Rotational constants (GHz): 0.728, 0.155, 0.129

34
C13H16N2O3
H 2.0206 1.4211 0.8161
H 3.1483 0.8000 -1.3196
H -5.4922 -0.7442 -0.1579
C 1.3710 -0.3654 -1.1993
C 2.7185 0.0333 -0.6708
C -1.9219 -0.0333 1.1520
C -4.2836 -0.1186 1.4913
C -4.4894 -0.5526 0.1893
H 5.4295 2.3113 1.9641
C -3.3841 -0.7245 -0.6282
N -5.4446 0.0678 2.3670
H 3.7414 2.9518 1.5707
C 2.4478 -0.8606 -3.2946
C -0.9246 -0.6867 -1.0875
H 4.7548 0.0757 1.3172
H -3.5255 -1.0604 -1.6474
C 4.4266 2.1152 1.6142
H -0.9232 0.1673 1.5082
H 2.1297 -1.2947 -4.2361
H -1.1015 -0.1404 -2.0186
C -3.0186 0.1455 1.9876
H 3.3921 -0.8258 -0.7338
C -2.0930 -0.4700 -0.1588
H -2.9055 0.4835 3.0054
O -6.5514 -0.1637 1.9006
H 3.2308 -1.4798 -2.8607
O -5.2395 0.4436 3.5123
H 2.8295 0.1434 -3.4726
N 0.3294 -0.2806 -0.4849
C 4.0402 0.8911 1.2584
O 1.2849 -0.8344 -2.4747
C 2.6703 0.5484 0.7630
H 2.2190 -0.2184 1.3939
H -0.8860 -1.7446 -1.3661